Conformers, calculated (isolated molecules, atoms numbered as in the SMILES, hydrogens last, from a machine-learned potential, ±0.4 kJ/mol)

O=C(Nc1cccnc1)[C@@H]1CCC[C@H]2CCN[C@H]2C1

conformer,shape,ΔE (kJ/mol)
1,O1-C2-N3-C4 4°; C2-N3-C4-C5 -5°; O1-C2-C10-C11 21°,0.00
2,O1-C2-N3-C4 -5°; C2-N3-C4-C5 7°; O1-C2-C10-C11 95°,6.85
3,O1-C2-N3-C4 -4°; C2-N3-C4-C5 6°; O1-C2-C10-C11 95°,7.52
4,O1-C2-N3-C4 4°; C2-N3-C4-C5 170°; O1-C2-C10-C11 41°,12.71
5,O1-C2-N3-C4 -1°; C2-N3-C4-C5 -3°; O1-C2-C10-C11 -108°,13.26

[SiH3]C/C=C/c1ccc(Cl)cc1

conformer,shape,ΔE (kJ/mol)
1,Si1-C2-C3-C4 -106°; C3-C4-C5-C6 163°,0.00
2,Si1-C2-C3-C4 1°; C3-C4-C5-C6 165°,6.58

C=C[C@@]1(Br)N[C@@H]2NCC[C@@H](NN)C[C@@]2(CO)[C@H]1S(=O)(=O)NC1CC1

conformer,shape,ΔE (kJ/mol)
1,C1-C2-C3-Br4 0°; C9-C10-N11-N12 -58°; C10-N11-N12-H37 -146°; C13-C14-C15-O16 176°; C14-C15-O16-H43 34°; hydrogen bond O16-H···N5 2.01 Å,0.00
2,C1-C2-C3-Br4 -14°; C9-C10-N11-N12 -72°; C10-N11-N12-H37 -86°; C13-C14-C15-O16 67°; C14-C15-O16-H43 162°,12.30
3,C1-C2-C3-Br4 -105°; C9-C10-N11-N12 -171°; C10-N11-N12-H37 82°; C13-C14-C15-O16 -60°; C14-C15-O16-H43 -63°; hydrogen bond O16-H···N7 2.00 Å,15.88
4,C1-C2-C3-Br4 -3°; C9-C10-N11-N12 -58°; C10-N11-N12-H37 -150°; C13-C14-C15-O16 -58°; C14-C15-O16-H43 79°; hydrogen bond N7-H···O16 2.16 Å,16.00
5,C1-C2-C3-Br4 -131°; C9-C10-N11-N12 -72°; C10-N11-N12-H37 84°; C13-C14-C15-O16 -54°; C14-C15-O16-H43 -57°; hydrogen bond O16-H···N7 1.95 Å,18.78

C=C[C@@]1(Br)N[C@@H]2NCC[C@@H](NN)C[C@]2(CO)[C@@H]1S(=O)(=O)NC1CC1

conformer,shape,ΔE (kJ/mol)
1,C1-C2-C3-Br4 -133°; C9-C10-N11-N12 -156°; C10-N11-N12-H37 -93°; C13-C14-C15-O16 86°; C14-C15-O16-H43 -51°,0.00
2,C1-C2-C3-Br4 -140°; C9-C10-N11-N12 -57°; C10-N11-N12-H37 176°; C13-C14-C15-O16 -164°; C14-C15-O16-H43 87°; hydrogen bond N11-H···N7 2.19 Å; hydrogen bond O16-H···O20 2.19 Å,0.27
3,C1-C2-C3-Br4 104°; C9-C10-N11-N12 -165°; C10-N11-N12-H37 -165°; C13-C14-C15-O16 65°; C14-C15-O16-H43 -81°,5.30
4,C1-C2-C3-Br4 -104°; C9-C10-N11-N12 -69°; C10-N11-N12-H37 -86°; C13-C14-C15-O16 175°; C14-C15-O16-H43 170°,7.68
5,C1-C2-C3-Br4 123°; C9-C10-N11-N12 -72°; C10-N11-N12-H37 -83°; C13-C14-C15-O16 68°; C14-C15-O16-H43 -57°; hydrogen bond N11-H···N7 2.16 Å,16.63

C=C[C@@]1(Br)N[C@@H]2NCC[C@@H](NN)C[C@]2(CO)[C@H]1S(=O)(=O)NC1CC1

conformer,shape,ΔE (kJ/mol)
1,C1-C2-C3-Br4 -126°; C9-C10-N11-N12 -71°; C10-N11-N12-H37 -86°; C13-C14-C15-O16 -40°; C14-C15-O16-H43 -71°; hydrogen bond N11-H···O16 2.11 Å; hydrogen bond O16-H···O20 1.82 Å,0.00
2,C1-C2-C3-Br4 -126°; C9-C10-N11-N12 -68°; C10-N11-N12-H37 85°; C13-C14-C15-O16 -22°; C14-C15-O16-H43 -64°; hydrogen bond N11-H···O16 2.26 Å; hydrogen bond O16-H···O20 2.08 Å,9.57
3,C1-C2-C3-Br4 -126°; C9-C10-N11-N12 -172°; C10-N11-N12-H37 119°; C13-C14-C15-O16 79°; C14-C15-O16-H43 -86°; hydrogen bond N11-H···O16 2.29 Å,18.63
4,C1-C2-C3-Br4 -29°; C9-C10-N11-N12 -157°; C10-N11-N12-H37 -153°; C13-C14-C15-O16 82°; C14-C15-O16-H43 -40°,29.07

NCc1nc2c([nH]1)[C@@H](CN)[C@@H](C=O)CC2

conformer,shape,ΔE (kJ/mol)
1,H16-N1-C2-C3 72°; N1-C2-C3-N4 -152°; C6-C8-C9-N10 -65°; C8-C9-N10-H24 -70°; C8-C11-C12-O13 -129°,0.00
2,H16-N1-C2-C3 -73°; N1-C2-C3-N4 149°; C6-C8-C9-N10 -70°; C8-C9-N10-H24 -78°; C8-C11-C12-O13 -16°,3.84
3,H16-N1-C2-C3 73°; N1-C2-C3-N4 -152°; C6-C8-C9-N10 -68°; C8-C9-N10-H24 -66°; C8-C11-C12-O13 148°,4.25
4,H16-N1-C2-C3 55°; N1-C2-C3-N4 -3°; C6-C8-C9-N10 -65°; C8-C9-N10-H24 -69°; C8-C11-C12-O13 -127°; hydrogen bond N7-H···N10 2.28 Å,4.30
5,H16-N1-C2-C3 -59°; N1-C2-C3-N4 -15°; C6-C8-C9-N10 -67°; C8-C9-N10-H24 177°; C8-C11-C12-O13 145°,8.49